Geometry, computed (gas phase, Å, at the energy minimum)

N#C/C=C\C=N\Cc1ccccc1, C11H10N2

Rotational constants (GHz): 1.926, 0.314, 0.295

23
C11H10N2
N -0.49 1.70 -4.96
C 0.47 1.27 -4.47
C 1.67 0.75 -3.88
C 1.66 0.04 -2.74
C 0.45 -0.27 -1.98
N 0.53 -0.96 -0.92
C -0.71 -1.21 -0.20
C -0.63 -0.59 1.17
C -1.51 0.43 1.54
C -1.42 1.02 2.80
C -0.46 0.58 3.70
C 0.42 -0.44 3.34
C 0.33 -1.02 2.09
H 2.59 0.96 -4.40
H 2.58 -0.33 -2.33
H -0.50 0.12 -2.37
H -1.58 -0.82 -0.74
H -0.82 -2.29 -0.11
H -2.25 0.78 0.83
H -2.11 1.81 3.08
H -0.39 1.04 4.68
H 1.17 -0.78 4.04
H 1.01 -1.80 1.80

CN(C)c1ccccc1/N=C/OC(=O)c1cccc(N)c1, C16H17N3O2

Rotational constants (GHz): 0.802, 0.118, 0.115

38
C16H17N3O2
C 2.67 -1.44 0.79
N 1.64 -2.36 0.30
C 1.58 -3.55 1.13
C 1.71 -2.59 -1.09
C 2.03 -3.83 -1.64
C 2.07 -4.02 -3.02
C 1.80 -2.96 -3.88
C 1.48 -1.72 -3.35
C 1.41 -1.53 -1.97
N 1.07 -0.24 -1.48
C -0.03 -0.16 -0.88
O -0.37 1.05 -0.34
C -1.61 1.15 0.22
O -2.42 0.27 0.20
C -1.81 2.48 0.85
C -0.81 3.45 0.86
C -1.07 4.67 1.47
C -2.31 4.92 2.05
C -3.31 3.95 2.04
N -4.53 4.18 2.68
C -3.05 2.73 1.43
H 2.66 -0.53 0.20
H 3.67 -1.89 0.74
H 2.45 -1.19 1.82
H 2.53 -4.12 1.14
H 0.79 -4.20 0.78
H 1.37 -3.25 2.15
H 2.26 -4.66 -0.99
H 2.31 -4.99 -3.42
H 1.84 -3.10 -4.95
H 1.27 -0.87 -3.99
H -0.75 -0.95 -0.73
H 0.15 3.26 0.39
H -0.31 5.44 1.49
H -2.50 5.87 2.53
H -4.79 5.15 2.75
H -5.29 3.61 2.35
H -3.80 1.95 1.41

CC(=O)C[C@@H]1C[C@@H]1/C=C/Cl, C8H11ClO

Rotational constants (GHz): 1.393, 0.681, 0.524

21
C8H11ClO
C -2.88 0.77 0.58
C -1.85 -0.05 -0.14
O -1.93 -0.29 -1.32
C -0.69 -0.55 0.70
C 0.29 -1.38 -0.07
C 1.74 -1.40 0.34
C 1.33 -0.70 -0.93
C 1.34 0.77 -1.07
C 2.08 1.58 -0.32
Cl 2.04 3.30 -0.48
H -3.29 0.21 1.42
H -2.42 1.67 0.99
H -3.68 1.05 -0.10
H -0.20 0.33 1.14
H -1.09 -1.11 1.55
H -0.11 -2.29 -0.49
H 2.01 -0.79 1.19
H 2.29 -2.33 0.25
H 1.56 -1.23 -1.85
H 0.70 1.20 -1.83
H 2.77 1.24 0.45

N#CCSc1ccn(B(O)O)n1, C5H6BN3O2S

Rotational constants (GHz): 1.861, 0.398, 0.328

18
C5H6BN3O2S
N 2.53 -1.04 4.60
C 2.00 -0.87 3.59
C 1.34 -0.66 2.31
S 0.32 0.83 2.43
C -0.30 0.84 0.79
C -1.17 1.81 0.25
C -1.37 1.41 -1.04
N -0.66 0.27 -1.23
B -0.53 -0.57 -2.42
O 0.24 -1.67 -2.38
O -1.22 -0.17 -3.52
N 0.01 -0.09 -0.10
H 0.72 -1.51 2.06
H 2.09 -0.52 1.52
H -1.58 2.68 0.75
H -1.96 1.83 -1.83
H 0.64 -1.77 -1.51
H -1.09 -0.77 -4.26

O=C(OCc1ccccc1)[C@@H](O)C(F)(F)F, C10H9F3O3

Rotational constants (GHz): 0.926, 0.347, 0.309

25
C10H9F3O3
O 0.87 -2.02 -0.16
C 1.37 -1.08 -0.71
O 1.77 0.04 -0.14
C 1.44 0.17 1.27
C -0.02 0.49 1.45
C -0.84 -0.37 2.18
C -2.19 -0.06 2.35
C -2.72 1.10 1.79
C -1.90 1.95 1.05
C -0.55 1.65 0.89
C 1.60 -1.08 -2.22
O 1.42 -2.36 -2.72
C 0.64 -0.11 -2.91
F 0.75 -0.21 -4.23
F -0.63 -0.38 -2.59
F 0.89 1.15 -2.57
H 2.07 0.98 1.61
H 1.71 -0.75 1.78
H -0.43 -1.28 2.59
H -2.82 -0.73 2.91
H -3.76 1.33 1.92
H -2.31 2.84 0.61
H 0.09 2.31 0.32
H 2.61 -0.72 -2.43
H 0.95 -2.86 -2.04

CC(C)[C@@H]1O[C@@H]1[C@@H]1CO1, C7H12O2

Rotational constants (GHz): 3.119, 0.966, 0.820

21
C7H12O2
C -0.70 2.15 1.35
C -0.06 0.88 0.80
C 1.45 0.87 1.01
C -0.36 0.76 -0.67
O -1.68 0.36 -1.05
C -0.59 -0.50 -1.38
C -0.55 -1.82 -0.70
C 0.43 -2.82 -1.10
O -0.93 -2.94 -1.51
H -1.78 2.14 1.19
H -0.29 3.03 0.85
H -0.51 2.24 2.42
H -0.50 0.02 1.31
H 1.91 1.71 0.48
H 1.69 0.96 2.06
H 1.90 -0.05 0.63
H 0.02 1.59 -1.27
H -0.36 -0.56 -2.44
H -0.95 -1.85 0.31
H 0.76 -3.57 -0.39
H 1.12 -2.59 -1.90